Reaction energies (computed, isolated molecules, 298.15 K, ±0.04 eV)

{"reaction": "NCc1cc2ccc(C(N)=O)cc2o1 + methane, C → methylamine, CN + Cc1cc2ccc(C(N)=O)cc2o1", "delta_h_ev": 0.153}
{"reaction": "NCc1cc2ccc(C(N)=O)cc2o1 + nitric acid, O[N+](=O)[O-] → NCc1cc2c([N+](=O)[O-])cc(C(N)=O)cc2o1 + water, O", "delta_h_ev": -1.313}
{"reaction": "NCc1cc2ccc(C(N)=O)cc2o1 + chlorine, ClCl → NCc1oc2cc(C(N)=O)ccc2c1Cl + hydrogen chloride, Cl", "delta_h_ev": -1.162}
{"reaction": "NCc1cc2ccc(C(N)=O)cc2o1 + chlorine, ClCl → NC(=O)c1ccc2cc(C(N)Cl)oc2c1 + hydrogen chloride, Cl", "delta_h_ev": -1.392}
{"reaction": "NCc1cc2ccc(C(N)=O)cc2o1 + nitric acid, O[N+](=O)[O-] → NCc1oc2cc(C(N)=O)ccc2c1[N+](=O)[O-] + water, O", "delta_h_ev": -1.213}
{"reaction": "NCc1cc2ccc(C(N)=O)cc2o1 + water, O → ammonia, N + NCc1cc2ccc(C(=O)O)cc2o1", "delta_h_ev": -0.014}
{"reaction": "NCc1cc2ccc(C(N)=O)cc2o1 + methane, C → Cc1ccc2cc(CN)oc2c1 + formamide, NC=O", "delta_h_ev": 0.381}
{"reaction": "NCc1cc2ccc(C(N)=O)cc2o1 + chlorine, ClCl → NCc1cc2c(Cl)cc(C(N)=O)cc2o1 + hydrogen chloride, Cl", "delta_h_ev": -1.271}